Calculated positions (Å) and forces (meV/Å, ±9), distorted molecules. Atoms in the order of the SMILES, hydrogens last

**C=C[C@@H](C=O)S/C=C\c1ccc(C(F)(F)F)cc1**

Energy above the relaxed shape: 2446 meV

atom x y z Fx Fy Fz
C1 1.041 0.064 5.398 772 527 -2625
C2 0.652 -0.583 4.248 -2390 175 3869
C3 1.476 -0.676 3.111 1518 -935 -3024
C4 1.715 -2.173 2.678 -1810 3667 1310
O5 2.771 -2.581 2.407 2856 -1565 -889
S6 0.615 0.118 1.667 -460 5 933
C7 1.796 -0.089 0.428 2890 -1208 2056
C8 1.531 -0.045 -0.866 4361 -702 -2908
C9 0.380 0.251 -1.653 -489 150 412
C10 -0.641 1.056 -1.105 1742 16 2149
C11 -1.763 1.290 -1.753 -3226 -514 -3586
C12 -1.985 0.782 -3.088 3775 -622 -507
C13 -3.204 1.000 -3.910 2459 1989 556
F14 -4.111 0.236 -3.509 -3414 -4279 429
F15 -2.974 0.891 -5.220 -250 -306 -114
F16 -3.731 2.176 -3.681 -65 2817 -284
C17 -0.899 0.094 -3.728 316 -310 2655
C18 0.293 -0.261 -2.938 -7135 4582 1233
H19 1.970 0.708 5.442 -1013 -1160 -212
H20 0.354 0.238 6.168 -799 -216 1168
H21 -0.375 -1.127 4.215 1841 1044 126
H22 2.424 -0.160 3.218 178 -91 119
H23 0.791 -2.693 2.668 -1158 -1226 -201
H24 2.908 -0.403 0.852 -2979 927 -1368
H25 2.502 -0.253 -1.568 -2284 387 1814
H26 -0.584 1.546 -0.103 466 -759 -907
H27 -2.578 1.802 -1.308 -427 620 400
H28 -1.003 -0.300 -4.728 17 175 -32
H29 1.010 -0.723 -3.371 4706 -3192 -2572

**CC#CC[C@@H](O)[C@H](O)[C@H]1CO1**

Energy above the relaxed shape: 162 meV

atom x y z Fx Fy Fz
C1 -0.505 -3.825 1.119 -19 -18 -6
C2 0.046 -2.765 0.281 -16 -12 12
C3 0.502 -1.900 -0.425 18 30 -15
C4 1.039 -0.811 -1.240 -57 -2 -20
C5 0.822 0.544 -0.579 31 36 -10
O6 1.514 1.501 -1.367 0 -9 -5
C7 -0.660 0.917 -0.521 -129 36 -90
O8 -1.145 1.143 -1.833 26 -26 12
C9 -0.923 2.131 0.336 -2139 1219 -373
C10 -0.302 2.350 1.640 -57 14 -6
O11 0.156 3.076 0.490 -95 -57 -40
H12 0.265 -4.259 1.753 4 -1 2
H13 -0.929 -4.619 0.506 9 16 9
H14 -1.294 -3.438 1.762 7 -7 -6
H15 2.109 -0.944 -1.392 25 -2 0
H16 0.564 -0.804 -2.222 13 -1 22
H17 1.238 0.507 0.430 10 -2 23
H18 1.468 2.330 -0.875 0 -8 2
H19 -1.230 0.079 -0.117 -5 3 11
H20 -0.438 1.607 -2.297 -6 -2 0
H21 -1.975 2.650 0.124 2380 -1206 469
H22 0.401 1.628 2.032 0 -5 2
H23 -0.818 2.954 2.374 -1 3 6

**O/N=C(/CBr)[C@@H]1CO1**

Energy above the relaxed shape: 267 meV

atom x y z Fx Fy Fz
O1 -2.147 1.199 -0.189 14 65 -6
N2 -1.254 0.997 0.868 -33 -98 205
C3 -0.170 0.448 0.463 -319 440 -1124
C4 0.849 0.196 1.515 66 -89 -158
Br5 0.888 -1.690 2.037 2 -3 9
C6 0.080 0.203 -1.020 2696 -4305 4011
C7 0.410 -1.210 -1.438 -151 1237 -61
O8 1.454 -0.253 -1.253 -829 334 -318
H9 -2.883 1.637 0.246 17 -20 -17
H10 0.602 0.744 2.416 -28 -3 -38
H11 1.850 0.414 1.166 -4 3 -3
H12 -0.316 0.848 -1.666 -1379 2435 -2544
H13 0.191 -1.449 -2.469 108 -104 -68
H14 0.412 -2.027 -0.732 -161 108 114